**Calculated bond strengths (isolated molecules, 298.15 K, from a machine-learned potential, ±0.6 kcal/mol)**

C#CCC1COC(=O)C1NC(C)=O:

bond: radicals formed | bond dissociation enthalpy (kcal/mol)
C-H: [C]#CCC1COC(=O)C1NC(C)=O + [H] | 133.3
C-C: [C]#C + [CH2]C1COC(=O)C1NC(C)=O | 126.1
N-H: C#CCC1COC(=O)C1[N]C(C)=O + [H] | 108.5
C-H: C#CC[C]1COC(=O)C1NC(C)=O + [H] | 99.4
C-H: C#CCC1[CH]OC(=O)C1NC(C)=O + [H] | 98.6
C-H: C#CCC1COC(=O)C1NC([CH2])=O + [H] | 98.4
C-N: C#CCC1COC(=O)C1[NH] + C[C]=O | 96.9
C-N: C#CCC1[CH]C(=O)OC1 + CC([NH])=O | 93.2
C-C: C#CCC1COC(=O)C1N[C]=O + [CH3] | 90.0
C-H: C#C[CH]C1COC(=O)C1NC(C)=O + [H] | 90.0
C-H: C#CCC1COC(=O)[C]1NC(C)=O + [H] | 85.1
C-C: C#C[CH2] + CC(=O)NC1[CH]COC1=O | 80.7

C#CCC1COC(=O)C1OC(C)=O:

C-H: [C]#CCC1COC(=O)C1OC(C)=O + [H] | 133.5
C-C: [C]#C + [CH2]C1COC(=O)C1OC(C)=O | 125.2
C-O: C#CCC1COC(=O)C1[O] + C[C]=O | 100.4
C-H: C#CCC1COC(=O)C1OC([CH2])=O + [H] | 98.8
C-H: C#CC[C]1COC(=O)C1OC(C)=O + [H] | 98.4
C-H: C#CCC1[CH]OC(=O)C1OC(C)=O + [H] | 98.1
C-C: C#CCC1COC(=O)C1O[C]=O + [CH3] | 95.9
C-H: C#CCC1COC(=O)[C]1OC(C)=O + [H] | 93.7
C-H: C#C[CH]C1COC(=O)C1OC(C)=O + [H] | 89.5
C-O: C#CCC1[CH]C(=O)OC1 + CC([O])=O | 82.3
C-C: C#C[CH2] + CC(=O)OC1[CH]COC1=O | 77.9

C#CCC1COC(=O)C1c1ccc(C#N)cc1:

C-C: C#CCC1COC(=O)C1c1cc[c]cc1 + [C]#N | 133.8
C-H: [C]#CCC1COC(=O)C1c1ccc(C#N)cc1 + [H] | 133.7
C-C: [C]#C + [CH2]C1COC(=O)C1c1ccc(C#N)cc1 | 125.9
C-H: C#CCC1COC(=O)C1c1c[c]c(C#N)cc1 + [H] | 114.6
C-H: C#CCC1COC(=O)C1c1[c]cc(C#N)cc1 + [H] | 113.7
C-C: C#CCC1[CH]C(=O)OC1 + N#Cc1cc[c]cc1 | 99.5
C-H: C#CC[C]1COC(=O)C1c1ccc(C#N)cc1 + [H] | 99.4
C-H: C#CCC1[CH]OC(=O)C1c1ccc(C#N)cc1 + [H] | 98.3
C-H: C#C[CH]C1COC(=O)C1c1ccc(C#N)cc1 + [H] | 89.5
C-H: C#CCC1COC(=O)[C]1c1ccc(C#N)cc1 + [H] | 84.3
C-C: C#C[CH2] + N#Cc1ccc(C2[CH]COC2=O)cc1 | 79.4

C#CCC1COC(=O)C1c1ccccc1:

C-H: [C]#CCC1COC(=O)C1c1ccccc1 + [H] | 133.5
C-C: [C]#C + [CH2]C1COC(=O)C1c1ccccc1 | 125.8
C-H: C#CCC1COC(=O)C1c1[c]cccc1 + [H] | 113.0
C-H: C#CCC1COC(=O)C1c1cc[c]cc1 + [H] | 113.0
C-H: C#CCC1COC(=O)C1c1c[c]ccc1 + [H] | 112.8
C-H: C#CC[C]1COC(=O)C1c1ccccc1 + [H] | 99.2
C-C: C#CCC1[CH]C(=O)OC1 + [c]1ccccc1 | 99.1
C-H: C#CCC1[CH]OC(=O)C1c1ccccc1 + [H] | 98.1
C-H: C#C[CH]C1COC(=O)C1c1ccccc1 + [H] | 89.6
C-H: C#CCC1COC(=O)[C]1c1ccccc1 + [H] | 83.2
C-C: C#C[CH2] + O=C1OC[CH]C1c1ccccc1 | 79.4

C=C(C)C1C(=O)OCC1CC:

C-H: [CH]=C(C)C1C(=O)OCC1CC + [H] | 111.8
C-H: [CH2]CC1COC(=O)C1C(=C)C + [H] | 101.4
C-C: C=[C]C1C(=O)OCC1CC + [CH3] | 100.9
C-H: C=C(C)C1C(=O)OCC1[CH]C + [H] | 98.5
C-H: C=C(C)C1C(=O)O[CH]C1CC + [H] | 98.2
C-H: C=C(C)C1[C](CC)COC1=O + [H] | 97.3
C-C: C=[C]C + CCC1[CH]C(=O)OC1 | 94.2
C-C: [CH2]C1COC(=O)C1C(=C)C + [CH3] | 89.9
C-H: [CH2]C(=C)C1C(=O)OCC1CC + [H] | 89.2
C-C: C=C(C)C1[CH]COC1=O + [CH2]C | 88.6
C-H: C=C(C)[C]1C(=O)OCC1CC + [H] | 82.4

C=C(C)C1C(=O)OCC1[SiH3]:

C-H: [CH]=C(C)C1C(=O)OCC1[SiH3] + [H] | 111.6
C-C: C=[C]C1C(=O)OCC1[SiH3] + [CH3] | 100.3
C-H: C=C(C)C1C(=O)O[CH]C1[SiH3] + [H] | 96.6
C-H: C=C(C)C1[C]([SiH3])COC1=O + [H] | 93.9
Si-H: C=C(C)C1C(=O)OCC1[SiH2] + [H] | 92.5
C-C: C=[C]C + O=C1[CH]C([SiH3])CO1 | 91.7
C-H: [CH2]C(=C)C1C(=O)OCC1[SiH3] + [H] | 90.2
C-Si: C=C(C)C1[CH]COC1=O + [SiH3] | 83.4
C-H: C=C(C)[C]1C(=O)OCC1[SiH3] + [H] | 80.7